Conformers of O=C(O)c1cccc(/C=C\C(F)(F)F)c1, computed (isolated molecules, atoms numbered as in the SMILES, hydrogens last, machine-learned potential, ±0.004 eV)

conformer,shape,energy above the lowest (eV)
1,O1-C2-O3-H16 0°; O1-C2-C4-C5 179°; C7-C8-C9-C10 36°; C9-C10-C11-F12 35°,0.000
2,O1-C2-O3-H16 0°; O1-C2-C4-C5 1°; C7-C8-C9-C10 -36°; C9-C10-C11-F12 -156°,0.004
3,O1-C2-O3-H16 0°; O1-C2-C4-C5 2°; C7-C8-C9-C10 -146°; C9-C10-C11-F12 36°,0.011
4,O1-C2-O3-H16 0°; O1-C2-C4-C5 177°; C7-C8-C9-C10 144°; C9-C10-C11-F12 -36°,0.024